**Proton affinities of C=CC=C(CF)C(=O)O, calculated (gas phase, 298.15 K, ±0.5 kcal/mol)**

ion formed	atom	proton affinity (kcal/mol)
C=CC=C(CF)C(O)=[OH+]	O	201.7